**Calculated bond dissociation enthalpies (isolated molecules, 298.15 K, some bonds left out, ±0.6 kcal/mol)**

C=Cc1cc(C2CC2)cc(C(F)(F)F)n1:

bond: radicals formed | bond dissociation enthalpy (kcal/mol)
- C-F: C=Cc1cc(C2CC2)cc([C](F)F)n1 + [F] | 118.9
- C-H: C=Cc1cc(C2CC2)[c]c(C(F)(F)F)n1 + [H] | 114.2
- C-C: C=Cc1c[c]cc(C(F)(F)F)n1 + [CH]1CC1 | 113.6
- C-C: [CH]=C + FC(F)(F)c1cc(C2CC2)c[c]n1 | 112.9
- C-H: C=Cc1[c]c(C2CC2)cc(C(F)(F)F)n1 + [H] | 112.9
- C-H: C=[C]c1cc(C2CC2)cc(C(F)(F)F)n1 + [H] | 110.8
- C-H: [CH]=Cc1cc(C2CC2)cc(C(F)(F)F)n1 + [H] | 110.7
- C-H: C=Cc1cc(C2[CH]C2)cc(C(F)(F)F)n1 + [H] | 108.7
- C-C: C=Cc1cc(C2CC2)c[c]n1 + F[C](F)F | 103.7
- C-H: C=Cc1cc([C]2CC2)cc(C(F)(F)F)n1 + [H] | 98.1

C=Cc1cc(C=C)nc(C=O)c1:

- C-C: [CH]=C + C=Cc1c[c]cc(C=O)n1 | 116.0
- C-H: C=Cc1[c]c(C=O)nc(C=C)c1 + [H] | 115.1
- C-C: C=Cc1c[c]nc(C=O)c1 + [CH]=C | 113.4
- C-H: C=Cc1[c]c(C=C)nc(C=O)c1 + [H] | 112.9
- C-H: [CH]=Cc1cc(C=C)nc(C=O)c1 + [H] | 111.8
- C-H: [CH]=Cc1cc(C=C)cc(C=O)n1 + [H] | 111.3
- C-H: C=[C]c1cc(C=C)nc(C=O)c1 + [H] | 104.0
- C-C: C=Cc1c[c]nc(C=C)c1 + [CH]=O | 93.8
- C-H: C=Cc1cc([C]=O)nc(C=C)c1 + [H] | 93.3

C=Cc1cc(C=C)nc(CC)c1:

- C-C: [CH]=C + C=Cc1c[c]cc(CC)n1 | 115.4
- C-H: C=Cc1[c]c(C=C)nc(CC)c1 + [H] | 112.9
- C-H: C=Cc1[c]c(CC)nc(C=C)c1 + [H] | 112.7
- C-C: C=Cc1c[c]nc(CC)c1 + [CH]=C | 112.4
- C-H: [CH]=Cc1cc(C=C)cc(CC)n1 + [H] | 111.4
- C-H: [CH]=Cc1cc(C=C)nc(CC)c1 + [H] | 111.1
- C-H: C=[C]c1cc(C=C)cc(CC)n1 + [H] | 110.4
- C-H: C=[C]c1cc(C=C)nc(CC)c1 + [H] | 103.7
- C-H: [CH2]Cc1cc(C=C)cc(C=C)n1 + [H] | 101.8
- C-C: C=Cc1c[c]nc(C=C)c1 + [CH2]C | 98.7
- C-H: C=Cc1cc([CH]C)nc(C=C)c1 + [H] | 88.5
- C-C: [CH2]c1cc(C=C)cc(C=C)n1 + [CH3] | 79.2

C=Cc1cc(C=C)nc(S(C)(=O)=O)c1:

- C-C: [CH]=C + C=Cc1c[c]cc(S(C)(=O)=O)n1 | 116.5
- C-H: C=Cc1[c]c(S(C)(=O)=O)nc(C=C)c1 + [H] | 115.7
- C-C: C=Cc1c[c]nc(S(C)(=O)=O)c1 + [CH]=C | 114.1
- C-H: C=Cc1[c]c(C=C)nc(S(C)(=O)=O)c1 + [H] | 113.4
- C-H: [CH]=Cc1cc(C=C)cc(S(C)(=O)=O)n1 + [H] | 112.6
- C-H: [CH]=Cc1cc(C=C)nc(S(C)(=O)=O)c1 + [H] | 111.3
- C-H: C=[C]c1cc(C=C)cc(S(C)(=O)=O)n1 + [H] | 106.3
- C-H: [CH2]S(=O)(=O)c1cc(C=C)cc(C=C)n1 + [H] | 104.7
- C-H: C=[C]c1cc(C=C)nc(S(C)(=O)=O)c1 + [H] | 103.9
- C-S: C=Cc1c[c]nc(C=C)c1 + C[S](=O)=O | 76.8
- C-S: C=Cc1cc(C=C)nc([S](=O)=O)c1 + [CH3] | 72.8

C=Cc1cc(CN)nc(C(=O)O)c1:

- C-C: [CH]=C + NCc1c[c]cc(C(=O)O)n1 | 116.2
- C-H: C=Cc1[c]c(C(=O)O)nc(CN)c1 + [H] | 116.1
- C-H: C=Cc1[c]c(CN)nc(C(=O)O)c1 + [H] | 114.1
- C-O: C=Cc1cc([C]=O)nc(CN)c1 + [OH] | 112.9
- O-H: C=Cc1cc(CN)nc(C([O])=O)c1 + [H] | 112.5
- C-H: [CH]=Cc1cc(CN)nc(C(=O)O)c1 + [H] | 111.3
- C-H: C=[C]c1cc(CN)nc(C(=O)O)c1 + [H] | 103.9
- C-C: C=Cc1c[c]nc(CN)c1 + O=[C]O | 103.0
- N-H: C=Cc1cc(C[NH])nc(C(=O)O)c1 + [H] | 99.7
- C-C: C=Cc1c[c]nc(C(=O)O)c1 + [CH2]N | 94.3
- C-H: C=Cc1cc([CH]N)nc(C(=O)O)c1 + [H] | 76.8
- C-N: [CH2]c1cc(C=C)cc(C(=O)O)n1 + [NH2] | 75.1

C=Cc1cc(CO)cc(S(C)(=O)=O)n1:

- C-H: C=Cc1cc(CO)[c]c(S(C)(=O)=O)n1 + [H] | 116.1
- C-C: [CH]=C + CS(=O)(=O)c1cc(CO)c[c]n1 | 114.0
- C-H: C=Cc1[c]c(CO)cc(S(C)(=O)=O)n1 + [H] | 114.0
- C-H: [CH]=Cc1cc(CO)cc(S(C)(=O)=O)n1 + [H] | 113.1
- C-H: C=[C]c1cc(CO)cc(S(C)(=O)=O)n1 + [H] | 106.4
- O-H: C=Cc1cc(C[O])cc(S(C)(=O)=O)n1 + [H] | 105.3
- C-H: [CH2]S(=O)(=O)c1cc(CO)cc(C=C)n1 + [H] | 104.7
- C-C: C=Cc1c[c]cc(S(C)(=O)=O)n1 + [CH2]O | 99.8
- C-O: [CH2]c1cc(C=C)nc(S(C)(=O)=O)c1 + [OH] | 83.0
- C-H: C=Cc1cc([CH]O)cc(S(C)(=O)=O)n1 + [H] | 82.0
- C-S: C=Cc1cc(CO)c[c]n1 + C[S](=O)=O | 76.7
- C-S: C=Cc1cc(CO)cc([S](=O)=O)n1 + [CH3] | 72.8

C=Cc1cc(NC(C)=O)cc(C2CC2)n1:

- C-H: C=Cc1cc(NC(C)=O)[c]c(C2CC2)n1 + [H] | 113.6
- C-H: C=Cc1[c]c(NC(C)=O)cc(C2CC2)n1 + [H] | 113.2
- C-C: [CH]=C + CC(=O)Nc1c[c]nc(C2CC2)c1 | 112.0
- C-H: [CH]=Cc1cc(NC(C)=O)cc(C2CC2)n1 + [H] | 111.8
- C-C: C=Cc1cc(NC(C)=O)c[c]n1 + [CH]1CC1 | 110.2
- C-N: C=Cc1c[c]cc(C2CC2)n1 + CC([NH])=O | 109.8
- C-H: C=Cc1cc(NC(C)=O)cc(C2[CH]C2)n1 + [H] | 108.3
- C-H: C=[C]c1cc(NC(C)=O)cc(C2CC2)n1 + [H] | 106.2
- C-H: C=Cc1cc(NC(C)=O)cc([C]2CC2)n1 + [H] | 101.3
- N-H: C=Cc1cc([N]C(C)=O)cc(C2CC2)n1 + [H] | 100.7
- C-H: [CH2]C(=O)Nc1cc(C=C)nc(C2CC2)c1 + [H] | 97.9
- C-C: C=Cc1cc(N[C]=O)cc(C2CC2)n1 + [CH3] | 88.3
- C-N: C=Cc1cc([NH])cc(C2CC2)n1 + C[C]=O | 87.0

C=Cc1cc(O)cc(O)n1:

- C-H: C=Cc1cc(O)[c]c(O)n1 + [H] | 116.0
- C-H: C=Cc1[c]c(O)cc(O)n1 + [H] | 115.4
- C-O: C=Cc1cc(O)c[c]n1 + [OH] | 114.9
- C-C: [CH]=C + Oc1c[c]nc(O)c1 | 114.1
- C-O: C=Cc1c[c]cc(O)n1 + [OH] | 113.3
- C-H: [CH]=Cc1cc(O)cc(O)n1 + [H] | 111.9
- C-H: C=[C]c1cc(O)cc(O)n1 + [H] | 110.9
- O-H: C=Cc1cc(O)cc([O])n1 + [H] | 97.8
- O-H: C=Cc1cc([O])cc(O)n1 + [H] | 95.6